## Conformers of COCN[C@H](C(=O)O)[C@@H]1CO1 (calculated, isolated molecules, atoms numbered as in the SMILES, hydrogens last, ±0.4 kJ/mol)

{"conformer": "1", "shape": "C1-O2-C3-N4 159°; O2-C3-N4-C5 -70°; C3-N4-C5-C6 82°; N4-C5-C6-O7 150°; C5-C6-O8-H19 -8°; hydrogen bond O8-H···O2 1.66 Å", "energy_above_the_lowest_kj_per_mol": 0.00}
{"conformer": "2", "shape": "C1-O2-C3-N4 -68°; O2-C3-N4-C5 -74°; C3-N4-C5-C6 -139°; N4-C5-C6-O7 10°; C5-C6-O8-H19 5°; hydrogen bond N4-H···O7 2.15 Å; hydrogen bond O8-H···O11 1.89 Å", "energy_above_the_lowest_kj_per_mol": 1.87}
{"conformer": "3", "shape": "C1-O2-C3-N4 -176°; O2-C3-N4-C5 57°; C3-N4-C5-C6 -82°; N4-C5-C6-O7 155°; C5-C6-O8-H19 -177°", "energy_above_the_lowest_kj_per_mol": 8.36}
{"conformer": "4", "shape": "C1-O2-C3-N4 -175°; O2-C3-N4-C5 62°; C3-N4-C5-C6 -148°; N4-C5-C6-O7 -160°; C5-C6-O8-H19 178°", "energy_above_the_lowest_kj_per_mol": 8.85}
{"conformer": "5", "shape": "C1-O2-C3-N4 -175°; O2-C3-N4-C5 80°; C3-N4-C5-C6 -73°; N4-C5-C6-O7 -176°; C5-C6-O8-H19 14°; hydrogen bond O8-H···O2 1.74 Å", "energy_above_the_lowest_kj_per_mol": 10.47}